**Reaction enthalpies from bond strengths (computed, isolated molecules, 298.15 K, bond dissociation enthalpies in kcal/mol, ±0.5 kcal/mol)**

CCNC(=O)O + chloromethane (CCl) -> ethane (CC) + O=C(O)NCCl
Broken: C-C in CCNC(=O)O 84.4, C-Cl in chloromethane (CCl) 83.6
Formed: C-C in ethane (CC) 90.0, C-Cl in O=C(O)NCCl 78.9
ΔH = 168.0 - 168.9 = -0.9 kcal/mol